## Enthalpies of isomers (calculated, gas phase, 298.15 K)

### C12H15N5O2S2 (±0.013 eV)

{"isomer": "CS(=O)(=O)c1nnsc1CC/N=C/[C@@H]1CNc2c[nH]cc21", "relative_enthalpy_ev": 0.000}
{"isomer": "CS(=O)(=O)c1nnsc1CC/N=C\\[C@@H]1CNc2c[nH]cc21", "relative_enthalpy_ev": 0.069}

### C2H2N4O2S (±0.008 eV)

{"isomer": "O/N=C\\Oc1nnsn1", "relative_enthalpy_ev": 0.000}
{"isomer": "O/N=C/Oc1nnsn1", "relative_enthalpy_ev": 0.068}

### C9H9BrN2O2 (±0.01 eV)

{"isomer": "Nc1ccc(/C=N/OC(=O)CBr)cc1", "relative_enthalpy_ev": 0.000}
{"isomer": "Nc1ccc(/C=N\\OC(=O)CBr)cc1", "relative_enthalpy_ev": 0.076}

### C12H10F3N3O2S (±0.04 eV)

{"isomer": "Nc1ccc(S(=O)(=O)Nc2cccnc2)c(C(F)(F)F)c1", "relative_enthalpy_ev": 0.000}
{"isomer": "O=S(=O)(c1cccnc1)c1cccc(CNC(F)(F)F)n1", "relative_enthalpy_ev": 0.302}
{"isomer": "CC(=O)Nc1ccc(C(F)(F)F)c(SCc2ncon2)c1", "relative_enthalpy_ev": 0.325}